Calculated reaction enthalpies from bond strengths (isolated molecules, 298.15 K, bond dissociation enthalpies in kcal/mol, from a machine-learned potential, ±0.6 kcal/mol)

CC(=O)C(N)C(=O)OCC(C)C + BrBr → CC(=O)Br + CC(C)COC(=O)C(N)Br: ΔH -14.4 kcal/mol
  broken: C-C in CC(=O)C(N)C(=O)OCC(C)C 63.5, Br-Br in BrBr 46.0
  formed: C-Br in CC(=O)Br 69.3, C-Br in CC(C)COC(=O)C(N)Br 54.6

CC(=O)C(N)C(=O)OCC1CC1 + Cl → CC(=O)C(N)C(=O)OCCl + C1CC1: ΔH 11.0 kcal/mol
  broken: C-C in CC(=O)C(N)C(=O)OCC1CC1 99.7, Cl-H in Cl 103.0
  formed: C-Cl in CC(=O)C(N)C(=O)OCCl 83.0, C-H in C1CC1 108.7